Bond strengths (computed, gas phase, 298.15 K, ±2 kJ/mol)

N#CCNc1cccc([N+](=O)[O-])c1:

| bond | radicals formed | bond dissociation enthalpy (kJ/mol) |
| --- | --- | --- |
| C-N | [CH2]C#N + [NH]c1cccc([N+](=O)[O-])c1 | 270.3 |
| C-N | N#CCNc1c[c]ccc1 + O=[N+][O-] | 307.1 |
| C-H | N#C[CH]Nc1cccc([N+](=O)[O-])c1 + [H] | 345.5 |
| N-H | N#CC[N]c1cccc([N+](=O)[O-])c1 + [H] | 379.5 |
| C-N | N#CC[NH] + O=[N+]([O-])c1c[c]ccc1 | 426.2 |
| C-C | [C]#N + [CH2]Nc1cccc([N+](=O)[O-])c1 | 451.9 |
| C-H | N#CCNc1[c]ccc([N+](=O)[O-])c1 + [H] | 473.0 |
| C-H | N#CCNc1c[c]cc([N+](=O)[O-])c1 + [H] | 475.2 |
| C-H | N#CCNc1[c]c([N+](=O)[O-])ccc1 + [H] | 482.4 |
| C-H | N#CCNc1cc[c]c([N+](=O)[O-])c1 + [H] | 488.0 |

CS(=O)(=O)c1ncccc1C=O:

| bond | radicals formed | bond dissociation enthalpy (kJ/mol) |
| --- | --- | --- |
| C-S | C[S](=O)=O + O=Cc1[c]nccc1 | 307.7 |
| C-S | [CH3] + O=Cc1cccnc1[S](=O)=O | 311.9 |
| C-H | CS(=O)(=O)c1ncccc1[C]=O + [H] | 390.2 |
| C-C | CS(=O)(=O)c1[c]cccn1 + [CH]=O | 411.2 |
| C-H | [CH2]S(=O)(=O)c1ncccc1C=O + [H] | 440.6 |
| C-H | CS(=O)(=O)c1n[c]ccc1C=O + [H] | 456.3 |
| C-H | CS(=O)(=O)c1nc[c]cc1C=O + [H] | 477.4 |
| C-H | CS(=O)(=O)c1ncc[c]c1C=O + [H] | 481.1 |

CSCCCCCCl:

| bond | radicals formed | bond dissociation enthalpy (kJ/mol) |
| --- | --- | --- |
| C-S | C[S] + [CH2]CCCCCl | 302.9 |
| C-S | [CH3] + [S]CCCCCCl | 304.3 |
| C-C | [CH2]SC + [CH2]CCCCl | 338.8 |
| C-Cl | [CH2]CCCCSC + [Cl] | 354.9 |
| C-C | [CH2]CSC + [CH2]CCCl | 368.4 |
| C-C | [CH2]CCCSC + [CH2]Cl | 369.7 |
| C-C | [CH2]CCSC + [CH2]CCl | 370.9 |
| C-H | CS[CH]CCCCCl + [H] | 384.2 |
| C-H | [CH2]SCCCCCCl + [H] | 391.3 |
| C-H | CSC[CH]CCCCl + [H] | 404.5 |
| C-H | CSCCCC[CH]Cl + [H] | 406.2 |
| C-H | CSCCC[CH]CCl + [H] | 407.5 |
| C-H | CSCC[CH]CCCl + [H] | 413.0 |

CSc1c[nH]c(C(F)(F)F)n1:

| bond | radicals formed | bond dissociation enthalpy (kJ/mol) |
| --- | --- | --- |
| C-S | [CH3] + FC(F)(F)c1nc([S])c[nH]1 | 280.4 |
| N-H | CSC1=C[N]C(C(F)(F)F)=N1 + [H] | 361.9 |
| C-S | C[S] + FC(F)(F)c1n[c]c[nH]1 | 383.7 |
| C-H | [CH2]Sc1c[nH]c(C(F)(F)F)n1 + [H] | 398.0 |
| C-C | CSc1c[nH][c]n1 + F[C](F)F | 466.8 |
| C-F | CSc1c[nH]c([C](F)F)n1 + [F] | 499.3 |
| C-H | CSc1[c][nH]c(C(F)(F)F)n1 + [H] | 510.0 |

COC(=O)N1CC(C(C)C)CC1=O:

| bond | radicals formed | bond dissociation enthalpy (kJ/mol) |
| --- | --- | --- |
| C-O | [CH3] + CC(C)C1CC(=O)N(C([O])=O)C1 | 362.6 |
| C-C | COC(=O)N1C[CH]CC1=O + C[CH]C | 363.2 |
| C-C | C[CH]C1CC(=O)N(C(=O)OC)C1 + [CH3] | 372.8 |
| C-H | COC(=O)N1CC(C(C)C)[CH]C1=O + [H] | 397.3 |
| C-H | COC(=O)N1[CH]C(C(C)C)CC1=O + [H] | 398.9 |
| C-H | COC(=O)N1C[C](C(C)C)CC1=O + [H] | 406.8 |
| C-H | COC(=O)N1CC([C](C)C)CC1=O + [H] | 409.5 |
| C-O | C[O] + CC(C)C1CC(=O)N([C]=O)C1 | 411.1 |
| C-H | [CH2]OC(=O)N1CC(C(C)C)CC1=O + [H] | 417.4 |
| C-N | CO[C]=O + CC(C)C1C[N]C(=O)C1 | 424.9 |
| C-H | [CH2]C(C)C1CC(=O)N(C(=O)OC)C1 + [H] | 427.0 |

COP(=O)(OC)OCSC:

| bond | radicals formed | bond dissociation enthalpy (kJ/mol) |
| --- | --- | --- |
| C-S | [CH2]OP(=O)(OC)OC + C[S] | 307.2 |
| C-S | COP(=O)(OC)OC[S] + [CH3] | 311.4 |
| C-O | COP([O])(=O)OC + [CH2]SC | 352.2 |
| C-O | [CH3] + COP([O])(=O)OCSC | 384.0 |
| C-H | [CH2]SCOP(=O)(OC)OC + [H] | 394.4 |
| C-H | COP(=O)(OC)O[CH]SC + [H] | 396.6 |
| C-H | [CH2]OP(=O)(OC)OCSC + [H] | 419.6 |
| O-P | CO[P](=O)OC + CSC[O] | 463.0 |
| O-P | C[O] + CO[P](=O)OCSC | 470.6 |

C#CCC(CN)CCc1ccccc1:

| bond | radicals formed | bond dissociation enthalpy (kJ/mol) |
| --- | --- | --- |
| C-C | C#CCC([CH2])CN + [CH2]c1ccccc1 | 324.0 |
| C-C | C#C[CH2] + NC[CH]CCc1ccccc1 | 328.4 |
| C-C | C#CC[CH]CCc1ccccc1 + [CH2]N | 342.1 |
| C-N | C#CCC([CH2])CCc1ccccc1 + [NH2] | 358.9 |
| C-H | C#CCC(CN)C[CH]c1ccccc1 + [H] | 366.7 |
| C-H | C#C[CH]C(CN)CCc1ccccc1 + [H] | 370.5 |
| C-C | C#CC[CH]CN + [CH2]Cc1ccccc1 | 376.5 |
| C-H | C#CCC([CH]N)CCc1ccccc1 + [H] | 381.0 |
| C-H | C#CC[C](CN)CCc1ccccc1 + [H] | 404.8 |
| C-H | C#CCC([CH]Cc1ccccc1)CN + [H] | 413.0 |
| N-H | C#CCC(C[NH])CCc1ccccc1 + [H] | 415.4 |
| C-C | C#CCC(C[CH2])CN + [c]1ccccc1 | 428.7 |
| C-H | C#CCC(CN)CCc1c[c]ccc1 + [H] | 467.4 |
| C-H | C#CCC(CN)CCc1[c]cccc1 + [H] | 468.3 |
| C-H | C#CCC(CN)CCc1cc[c]cc1 + [H] | 471.7 |
| C-C | [C]#C + [CH2]C(CN)CCc1ccccc1 | 526.2 |
| C-H | [C]#CCC(CN)CCc1ccccc1 + [H] | 552.3 |

CC(=O)C1CCC(C(C)=O)C1:

| bond | radicals formed | bond dissociation enthalpy (kJ/mol) |
| --- | --- | --- |
| C-C | C[C]=O + CC(=O)C1C[CH]CC1 | 341.6 |
| C-C | [CH3] + CC(=O)C1CCC([C]=O)C1 | 355.0 |
| C-H | CC(=O)[C]1CCC(C(C)=O)C1 + [H] | 366.7 |
| C-H | CC(=O)C1[CH]CC(C(C)=O)C1 + [H] | 403.6 |
| C-H | [CH2]C(=O)C1CCC(C(C)=O)C1 + [H] | 404.7 |
| C-H | CC(=O)C1[CH]C(C(C)=O)CC1 + [H] | 409.7 |